## Electron affinities of radicals (calculated, isolated molecules, 298.15 K, ±0.5 kcal/mol)

| radical | anion | electron affinity (kcal/mol) |
| --- | --- | --- |
| [O]CN(C=O)CF | O=CN(C[O-])CF | 66.1 |
| O=CN(C[S])CB(O)O | O=CN(C[S-])CB(O)O | 71.0 |
| [O]B(O)CN(C=O)CS | O=CN(CS)CB([O-])O | 85.0 |
| O=CN(C[S])CBr | O=CN(C[S-])CBr | 66.4 |